Heart of single atoms of Al, Cl and H, Al6H7Cl7, computed

Start (Å):
Cl (-0.06, 1.65, 0.06); H (0.67, 3.12, 0.03); Al (2.07, 3.90, 0.08); Cl (3.76, 3.93, 0.00); H (4.96, 2.76, -0.01); Al (5.44, 1.23, 0.01); Cl (4.90, -0.31, -0.04); H (3.83, -1.54, 0.03); Al (2.60, -2.81, 0.07); Cl (1.41, -3.76, 0.05); H (0.37, -5.06, -0.04); Al (-1.40, -3.79, -0.04); Cl (-2.63, -2.76, 0.05); H (-3.89, -1.55, -0.02); Al (-4.88, -0.27, -0.07); Cl (-5.42, 1.25, 0.03); H (-4.99, 2.67, -0.05); Al (-3.78, 4.02, 0.03); Cl (-2.10, 3.96, 0.03); H (-0.78, 3.19, 0.01)

Relaxed: Al2H3Cl3, Al3H3Cl2 and AlHCl2
Energy released: 1075 kcal/mol, ±2%

Heated to 2200 K, 1.5 ps at each temperature: AlH3, AlHCl2, AlH2Cl, 3 AlCl and HCl